# Bond lengths and angles of CC(=O)[C@H]1O[C@@H]1F (computed, isolated molecules, atoms numbered as in the SMILES, hydrogens last)

bond: length (Å)
C1-C2: 1.501
C2=O3: 1.210
C2-C4: 1.499
C4-O5: 1.455
O5-C6: 1.376
C6-F7: 1.347
C6-C4: 1.461
C1-H8: 1.090
C1-H9: 1.089
C1-H10: 1.085
C4-H11: 1.082
C6-H12: 1.082

angle: value (degrees)
C1-C2-O3: 123.7
C1-C2-C4: 117.7
O3-C2-C4: 118.7
C2-C4-O5: 117.2
C2-C4-C6: 122.0
O5-C4-C6: 56.3
C4-O5-C6: 62.1
O5-C6-F7: 115.5
O5-C6-C4: 61.6
F7-C6-C4: 118.3